Isomers (computed, isolated molecules, 298.15 K)

**C17H13N3O2 (±4 kJ/mol)**

{"isomer": "Cc1cc(/N=C/c2cccc(C(=O)O)c2)cc2ncncc12", "relative_enthalpy_kj_per_mol": 0}
{"isomer": "Cc1cc(OCc2ncc3ccccc3n2)c2ncoc2c1", "relative_enthalpy_kj_per_mol": 82}
{"isomer": "O=C(Nc1cccnc1)c1ccc2c(/C=N/O)cccc2c1", "relative_enthalpy_kj_per_mol": 152}
{"isomer": "O=C(Cc1cc(/C=N/O)cc2ccccc12)c1cccnn1", "relative_enthalpy_kj_per_mol": 281}

**C5H13N3O3S (±2 kJ/mol)**

{"isomer": "CS(=O)(=O)CNC(=O)NCCN", "relative_enthalpy_kj_per_mol": 0}
{"isomer": "CC(=O)NCNS(=O)(=O)CCN", "relative_enthalpy_kj_per_mol": 12}
{"isomer": "NS(=O)(=O)[C@@H]1CCNC[C@@H]1NO", "relative_enthalpy_kj_per_mol": 200}

**C7H7F3O4 (±1 kJ/mol)**

{"isomer": "O=C(O)CCOC(=O)/C=C/C(F)(F)F", "relative_enthalpy_kj_per_mol": 0}
{"isomer": "O=C(O)CCOC(=O)/C=C\\C(F)(F)F", "relative_enthalpy_kj_per_mol": 22}

**C7H16OSi (±1.7 kJ/mol)**

{"isomer": "C[Si](C)(C)[C@@H]1CCCO1", "relative_enthalpy_kj_per_mol": 0}
{"isomer": "C[Si](C)(C)[C@@H]1CC[C@@H]1O", "relative_enthalpy_kj_per_mol": 30}
{"isomer": "CO[C@H]1CC[C@H]([SiH3])CC1", "relative_enthalpy_kj_per_mol": 104}

**C5H5NO2S (±1.7 kJ/mol)**

{"isomer": "CC(=O)c1csc(O)n1", "relative_enthalpy_kj_per_mol": 0}
{"isomer": "CC(=O)c1coc(S)n1", "relative_enthalpy_kj_per_mol": 53}
{"isomer": "CSc1nc(C=O)co1", "relative_enthalpy_kj_per_mol": 83}
{"isomer": "CSc1coc(C=O)n1", "relative_enthalpy_kj_per_mol": 100}

**C16H21N3O (±1.3 kJ/mol)**

{"isomer": "Cc1nccc(CC(=O)[C@@H]2CCCC[C@@H]2N)c1C#CN", "relative_enthalpy_kj_per_mol": 0}
{"isomer": "Cc1nccc(CC(=O)[C@@H]2CCCC[C@H]2N)c1C#CN", "relative_enthalpy_kj_per_mol": 8}

**C10H6FN5O (±1.1 kJ/mol)**

{"isomer": "N#Cc1cc(/C=N/c2cc(F)nc(N)n2)co1", "relative_enthalpy_kj_per_mol": 0}
{"isomer": "N#Cc1cc(/C=N\\c2cc(F)nc(N)n2)co1", "relative_enthalpy_kj_per_mol": 17}

**C15H27N4O2P (±1.3 kJ/mol)**

{"isomer": "CP(C)C(C)(C)[C@@H]1CCCC[C@H]1C(=O)Cc1nc(NN)no1", "relative_enthalpy_kj_per_mol": 0}
{"isomer": "CP(C)C(C)(C)[C@@H]1CCCC[C@@H]1C(=O)Cc1nc(NN)no1", "relative_enthalpy_kj_per_mol": 18}